# Calculated bonds broken and formed (gas phase, 298.15 K, bond dissociation enthalpies in kJ/mol, machine-learned potential, ±2 kJ/mol)

C[Si](C)(C)CCC=O + CCl -> CC[Si](C)(C)C + O=CCCl
Broken: C-C in C[Si](C)(C)CCC=O 335.6, C-Cl in CCl 349.7
Formed: C-C in CC[Si](C)(C)C 360.8, C-Cl in O=CCCl 312.3
ΔH = 685.3 - 673.1 = 12.2 kJ/mol